Reaction enthalpies from bond strengths (computed, isolated molecules, 298.15 K, bond dissociation enthalpies in kcal/mol, ±0.5 kcal/mol)

O=C1NC(=O)C(C2CC2)N1 + hydrogen, [H][H] -> cyclopropane, C1CC1 + O=C1CNC(=O)N1
Broken: C-C in O=C1NC(=O)C(C2CC2)N1 85.1, H-H in hydrogen, [H][H] 104.1
Formed: C-H in cyclopropane, C1CC1 108.7, C-H in O=C1CNC(=O)N1 84.9
ΔH = 189.2 - 193.6 = -4.4 kcal/mol

O=C1NC(=O)C(C2CCC2)N1 + chlorine, ClCl -> O=C1NC(=O)C(C2CCC2Cl)N1 + hydrogen chloride, Cl
Broken: C-H in O=C1NC(=O)C(C2CCC2)N1 99.8, Cl-Cl in chlorine, ClCl 57.8
Formed: C-Cl in O=C1NC(=O)C(C2CCC2Cl)N1 86.8, H-Cl in hydrogen chloride, Cl 103.0
ΔH = 157.6 - 189.8 = -32.2 kcal/mol